Computed proton affinities (isolated molecules, 298.15 K, ±1.8 kJ/mol):

COCOC(=O)CN

ion formed: atom | proton affinity (kJ/mol)
- COCOC(=O)C[NH3+]: N | 910
- COCOC(=[OH+])CN: O | 883
- C[OH+]COC(=O)CN: O | 814

CC(C#N)CC=O

- CC(C#[NH+])CC=O: N | 812
- CC(C#N)CC=[OH+]: O | 771

[SiH3]N1CC1

- [SiH3][NH+]1CC1: N | 919